Calculated positions (Å), relaxed positions (Å), forces (eV/Å, ±0.009) and work on the way back, half of force times distance (eV), distorted molecules. Atoms in the order of the SMILES, hydrogens last

CSc1ccc(C2CCC2)cc1

{"atoms": ["C", "S", "C", "C", "C", "C", "C", "C", "C", "C", "C", "C", "H", "H", "H", "H", "H", "H", "H", "H", "H", "H", "H", "H", "H", "H"],
 "positions": [[3.341, 2.749, 2.358], [2.167, 3.426, 1.232], [1.294, 1.863, 0.691], [0.538, 2.087, -0.322], [-0.376, 0.927, -0.726], [-0.088, -0.273, -0.134], [-0.941, -1.451, -0.363], [-1.032, -1.804, -2.056], [-2.617, -2.303, -1.718], [-2.616, -1.631, -0.39], [0.655, -0.702, 0.839], [1.567, 0.739, 1.39], [2.68, 2.494, 3.376], [3.917, 3.557, 2.854], [3.934, 1.986, 2.164], [0.31, 2.837, -0.825], [-1.068, 1.009, -1.547], [-0.699, -2.386, -0.101], [-0.43, -2.681, -2.28], [-1.315, -1.13, -2.513], [-2.517, -3.561, -1.578], [-3.308, -2.158, -2.474], [-3.14, -1.775, 0.378], [-2.744, -0.523, -0.861], [0.907, -1.554, 1.431], [2.306, 0.392, 2.063]],
 "relaxed_positions": [[3.223, 2.795, 2.451], [2.192, 3.321, 1.079], [1.314, 1.853, 0.67], [0.383, 1.954, -0.371], [-0.352, 0.849, -0.765], [-0.19, -0.393, -0.14], [-1.007, -1.577, -0.547], [-1.122, -1.98, -2.04], [-2.583, -2.396, -1.767], [-2.554, -1.481, -0.526], [0.74, -0.479, 0.89], [1.489, 0.624, 1.299], [2.62, 2.465, 3.294], [3.791, 3.675, 2.742], [3.914, 2.011, 2.151], [0.237, 2.905, -0.866], [-1.066, 0.957, -1.571], [-0.697, -2.448, 0.034], [-0.427, -2.727, -2.417], [-1.079, -1.098, -2.678], [-2.645, -3.445, -1.48], [-3.325, -2.194, -2.536], [-3.07, -1.803, 0.377], [-2.874, -0.469, -0.778], [0.888, -1.427, 1.392], [2.197, 0.509, 2.105]],
 "forces": [[-4.101, 3.811, 5.805], [0.008, -0.769, -0.953], [5.452, 2.104, 5.409], [-6.115, -10.087, -1.859], [3.832, 3.846, 0.873], [-4.606, -3.654, -0.471], [-4.799, 0.01, -6.638], [0.401, -12.444, 11.464], [4.188, -5.991, 1.672], [6.205, 6.955, -8.179], [7.026, 7.427, 4.735], [-2.953, -5.949, -2.085], [1.587, -0.08, -2.466], [-0.056, -0.114, -0.982], [2.48, -3.471, -1.585], [-1.066, 7.24, -3.789], [-0.101, 0.069, 0.044], [2.103, -2.879, 1.968], [0.206, 0.923, -0.869], [-2.78, 12.08, -8.826], [-0.49, 3.147, -0.393], [-1.536, 0.642, -1.118], [-4.153, -1.448, 6.037], [-0.754, -1.688, 1.87], [-0.548, -0.564, -0.41], [0.571, 0.884, 0.747]],
 "work": [[0.6], [0.113], [-0.013], [1.19], [-0.121], [0.456], [0.768], [1.169], [0.309], [1.27], [1.247], [0.552], [0.055], [0.052], [-0.058], [0.363], [-0.002], [0.224], [0.039], [0.593], [0.195], [0.036], [-0.128], [0.081], [-0.023], [0.036]]}

Sum of the work: 9.003 eV. Energy above the relaxed shape: 10.056 eV

C=C[C@@H]1C(=O)NC(=O)[C@H]1C(=O)O

{"atoms": ["C", "C", "C", "C", "O", "N", "C", "O", "C", "C", "O", "O", "H", "H", "H", "H", "H", "H", "H"],
 "positions": [[-1.669, 1.983, -0.149], [-0.579, 1.826, -0.84], [0.318, 0.782, -0.536], [0.753, -0.077, -1.62], [1.333, 0.358, -2.883], [0.872, -1.54, -1.328], [0.408, -1.825, -0.049], [0.452, -2.884, 0.373], [0.031, -0.466, 0.483], [0.311, -0.184, 1.948], [0.529, 0.769, 2.387], [0.437, -1.37, 2.685], [-2.277, 2.792, -0.57], [-1.98, 1.61, 0.851], [-0.319, 2.147, -1.808], [1.255, 1.16, 0.025], [1.154, -2.267, -2.07], [-1.232, -0.629, 0.458], [0.363, -2.173, 2.224]],
 "relaxed_positions": [[-1.658, 2.035, -0.09], [-0.604, 1.697, -0.826], [0.389, 0.637, -0.452], [0.894, -0.114, -1.678], [1.236, 0.341, -2.733], [0.918, -1.472, -1.357], [0.427, -1.76, -0.115], [0.396, -2.854, 0.407], [-0.086, -0.465, 0.49], [0.303, -0.282, 1.953], [0.576, 0.792, 2.405], [0.265, -1.388, 2.698], [-2.325, 2.821, -0.413], [-1.875, 1.565, 0.86], [-0.39, 2.212, -1.754], [1.268, 1.122, -0.011], [1.28, -2.176, -1.981], [-1.178, -0.541, 0.472], [0.166, -2.167, 2.119]],
 "forces": [[-2.439, 2.562, 0.6], [-0.335, -1.413, -0.084], [4.128, -4.629, 4.248], [5.782, -1.366, -9.298], [-3.957, -2.33, 7.459], [-0.446, 2.936, -2.015], [1.724, 5.711, -4.424], [-0.515, -5.648, 3.547], [-5.866, 1.0, 0.687], [-1.679, -15.138, -5.956], [2.57, 13.898, 6.228], [-0.073, 2.618, 1.471], [-0.372, -0.406, 0.557], [0.679, -0.067, -1.059], [-0.409, 1.451, -0.991], [-0.858, -0.107, -1.341], [-0.603, 1.852, 1.639], [2.998, 0.573, 0.22], [-0.327, -1.496, -1.487]],
 "work": [[0.071], [0.095], [0.661], [0.703], [0.771], [0.119], [0.348], [-0.01], [0.346], [0.734], [0.276], [-0.008], [0.047], [0.032], [0.035], [0.021], [0.119], [0.108], [0.106]]}

Sum of the work: 4.572 eV. Energy above the relaxed shape: 4.940 eV